**Computed conformers (gas phase, atoms numbered as in the SMILES, hydrogens last, ±0.1 kcal/mol)**

C#CN1CCN(C(F)(F)F)CC1

conformer: shape, ΔE (kcal/mol)
1: C5-N6-C7-F8 64°, 0.00
2: C5-N6-C7-F8 -62°, 6.66

NCC/C(=N/O)c1ccco1

1: H12-N1-C2-C3 -58°; N1-C2-C3-C4 63°; C2-C3-C4-N5 -103°; C4-N5-O6-H18 178°; C3-C4-C7-C8 -174°, 0.00
2: H12-N1-C2-C3 -56°; N1-C2-C3-C4 -179°; C2-C3-C4-N5 -103°; C4-N5-O6-H18 179°; C3-C4-C7-C8 -177°, 0.63
3: H12-N1-C2-C3 -172°; N1-C2-C3-C4 70°; C2-C3-C4-N5 -102°; C4-N5-O6-H18 178°; C3-C4-C7-C8 -174°, 0.68
4: H12-N1-C2-C3 -67°; N1-C2-C3-C4 -179°; C2-C3-C4-N5 -103°; C4-N5-O6-H18 179°; C3-C4-C7-C8 -176°, 0.83
5: H12-N1-C2-C3 -69°; N1-C2-C3-C4 176°; C2-C3-C4-N5 103°; C4-N5-O6-H18 -179°; C3-C4-C7-C8 175°, 0.95